**Enthalpies of isomers of C4H7NO3, calculated (isolated molecules, 298.15 K, machine-learned potential, ±0.4 kcal/mol)**

isomer: relative enthalpy (kcal/mol)
COC(=O)C(=O)CN: 32.6
NC(=O)CC(=O)CO: 15.1
NCC(=O)CC(=O)O: 16.1
CC(=O)NCC(=O)O: 0.0
NCC(=O)[C@@H](O)C=O: 39.1
COCC(O)(O)C#N: 46.8
N#CC(O)(O)CCO: 33.9
CO[C@@](O)(C#N)CO: 45.1